Computed effects of one substituent (gas phase, 298.15 K, from a machine-learned potential, ±0.5 kcal/mol)

**Bond dissociation enthalpy**

{"substituent": "formyl", "molecule": "CC(=O)C(O)CC=O", "product": "CC(=O)C([O])CC=O + [H]", "bond_dissociation_enthalpy_kcal_per_mol": 106.4}
{"substituent": "phenyl", "molecule": "CC(=O)C(O)Cc1ccccc1", "product": "CC(=O)C([O])Cc1ccccc1 + [H]", "bond_dissociation_enthalpy_kcal_per_mol": 106.4}
{"substituent": "4-chlorophenyl", "molecule": "CC(=O)C(O)Cc1ccc(Cl)cc1", "product": "CC(=O)C([O])Cc1ccc(Cl)cc1 + [H]", "bond_dissociation_enthalpy_kcal_per_mol": 106.5}
{"substituent": "methoxycarbonyl", "molecule": "COC(=O)CC(O)C(C)=O", "product": "COC(=O)CC([O])C(C)=O + [H]", "bond_dissociation_enthalpy_kcal_per_mol": 106.7}
{"substituent": "H", "molecule": "CC(=O)C(C)O", "product": "CC(=O)C(C)[O] + [H]", "bond_dissociation_enthalpy_kcal_per_mol": 106.9}
{"substituent": "vinyl", "molecule": "C=CCC(O)C(C)=O", "product": "C=CCC([O])C(C)=O + [H]", "bond_dissociation_enthalpy_kcal_per_mol": 107.7}
{"substituent": "chloromethyl", "molecule": "CC(=O)C(O)CCCl", "product": "CC(=O)C([O])CCCl + [H]", "bond_dissociation_enthalpy_kcal_per_mol": 107.7}
{"substituent": "hydroxy", "molecule": "CC(=O)C(O)CO", "product": "CC(=O)C([O])CO + [H]", "bond_dissociation_enthalpy_kcal_per_mol": 108.3}

{"substituent": "trimethylsilyl", "molecule": "C=CC(O)[Si](C)(C)C", "product": "C=CC([O])[Si](C)(C)C + [H]", "bond_dissociation_enthalpy_kcal_per_mol": 93.8}
{"substituent": "dimethylphosphino", "molecule": "C=CC(O)P(C)C", "product": "C=CC([O])P(C)C + [H]", "bond_dissociation_enthalpy_kcal_per_mol": 95.6}
{"substituent": "methylthio", "molecule": "C=CC(O)SC", "product": "C=CC([O])SC + [H]", "bond_dissociation_enthalpy_kcal_per_mol": 103.0}
{"substituent": "H", "molecule": "allyl alcohol, C=CCO", "product": "C=CC[O] + [H]", "bond_dissociation_enthalpy_kcal_per_mol": 105.6}
{"substituent": "cyclobutyl", "molecule": "C=CC(O)C1CCC1", "product": "C=CC([O])C1CCC1 + [H]", "bond_dissociation_enthalpy_kcal_per_mol": 105.9}
{"substituent": "4-methoxyphenyl", "molecule": "C=CC(O)c1ccc(OC)cc1", "product": "C=CC([O])c1ccc(OC)cc1 + [H]", "bond_dissociation_enthalpy_kcal_per_mol": 106.0}
{"substituent": "isopropyl", "molecule": "C=CC(O)C(C)C", "product": "C=CC([O])C(C)C + [H]", "bond_dissociation_enthalpy_kcal_per_mol": 106.5}
{"substituent": "cyclopropyl", "molecule": "C=CC(O)C1CC1", "product": "C=CC([O])C1CC1 + [H]", "bond_dissociation_enthalpy_kcal_per_mol": 106.5}
{"substituent": "phenyl", "molecule": "C=CC(O)c1ccccc1", "product": "C=CC([O])c1ccccc1 + [H]", "bond_dissociation_enthalpy_kcal_per_mol": 106.7}
{"substituent": "hydroxymethyl", "molecule": "C=CC(O)CO", "product": "C=CC([O])CO + [H]", "bond_dissociation_enthalpy_kcal_per_mol": 106.7}
{"substituent": "carbamoyl", "molecule": "C=CC(O)C(N)=O", "product": "C=CC([O])C(N)=O + [H]", "bond_dissociation_enthalpy_kcal_per_mol": 106.9}
{"substituent": "methoxymethyl", "molecule": "C=CC(O)COC", "product": "C=CC([O])COC + [H]", "bond_dissociation_enthalpy_kcal_per_mol": 107.0}
{"substituent": "benzyl", "molecule": "C=CC(O)Cc1ccccc1", "product": "C=CC([O])Cc1ccccc1 + [H]", "bond_dissociation_enthalpy_kcal_per_mol": 107.0}
{"substituent": "vinyl", "molecule": "C=CC(O)C=C", "product": "C=CC([O])C=C + [H]", "bond_dissociation_enthalpy_kcal_per_mol": 107.1}
{"substituent": "4-(trifluoromethyl)phenyl", "molecule": "C=CC(O)c1ccc(C(F)(F)F)cc1", "product": "C=CC([O])c1ccc(C(F)(F)F)cc1 + [H]", "bond_dissociation_enthalpy_kcal_per_mol": 107.2}
{"substituent": "4-pyridyl", "molecule": "C=CC(O)c1ccncc1", "product": "C=CC([O])c1ccncc1 + [H]", "bond_dissociation_enthalpy_kcal_per_mol": 107.3}
{"substituent": "allyl", "molecule": "C=CCC(O)C=C", "product": "C=CCC([O])C=C + [H]", "bond_dissociation_enthalpy_kcal_per_mol": 107.3}
{"substituent": "ethynyl", "molecule": "C#CC(O)C=C", "product": "C#CC([O])C=C + [H]", "bond_dissociation_enthalpy_kcal_per_mol": 107.5}
{"substituent": "carboxymethyl", "molecule": "C=CC(O)CC(=O)O", "product": "C=CC([O])CC(=O)O + [H]", "bond_dissociation_enthalpy_kcal_per_mol": 108.5}
{"substituent": "acetamido", "molecule": "C=CC(O)NC(C)=O", "product": "C=CC([O])NC(C)=O + [H]", "bond_dissociation_enthalpy_kcal_per_mol": 109.3}

**Proton affinity**

{"substituent": "cyano", "molecule": "N#Cc1cc(C(F)(F)F)ccn1", "product": "N#Cc1cc(C(F)(F)F)cc[nH+]1", "proton_affinity_kcal_per_mol": 200.4}
{"substituent": "fluoro", "molecule": "Fc1cc(C(F)(F)F)ccn1", "product": "Fc1cc(C(F)(F)F)cc[nH+]1", "proton_affinity_kcal_per_mol": 203.0}
{"substituent": "trifluoromethyl", "molecule": "FC(F)(F)c1ccnc(C(F)(F)F)c1", "product": "FC(F)(F)c1cc[nH+]c(C(F)(F)F)c1", "proton_affinity_kcal_per_mol": 203.8}
{"substituent": "bromo", "molecule": "FC(F)(F)c1ccnc(Br)c1", "product": "FC(F)(F)c1cc[nH+]c(Br)c1", "proton_affinity_kcal_per_mol": 208.8}
{"substituent": "hydroxy", "molecule": "Oc1cc(C(F)(F)F)ccn1", "product": "Oc1cc(C(F)(F)F)cc[nH+]1", "proton_affinity_kcal_per_mol": 210.0}
{"substituent": "mercapto", "molecule": "FC(F)(F)c1ccnc(S)c1", "product": "FC(F)(F)c1cc[nH+]c(S)c1", "proton_affinity_kcal_per_mol": 212.1}
{"substituent": "acetyl", "molecule": "CC(=O)c1cc(C(F)(F)F)ccn1", "product": "CC(=O)c1cc(C(F)(F)F)cc[nH+]1", "proton_affinity_kcal_per_mol": 214.3}
{"substituent": "ethynyl", "molecule": "C#Cc1cc(C(F)(F)F)ccn1", "product": "C#Cc1cc(C(F)(F)F)cc[nH+]1", "proton_affinity_kcal_per_mol": 214.6}
{"substituent": "methoxy", "molecule": "COc1cc(C(F)(F)F)ccn1", "product": "COc1cc(C(F)(F)F)cc[nH+]1", "proton_affinity_kcal_per_mol": 215.2}
{"substituent": "methylthio", "molecule": "CSc1cc(C(F)(F)F)ccn1", "product": "CSc1cc(C(F)(F)F)cc[nH+]1", "proton_affinity_kcal_per_mol": 216.4}
{"substituent": "acetoxy", "molecule": "CC(=O)Oc1cc(C(F)(F)F)ccn1", "product": "CC(=O)Oc1cc(C(F)(F)F)cc[nH+]1", "proton_affinity_kcal_per_mol": 217.3}
{"substituent": "amino", "molecule": "Nc1cc(C(F)(F)F)ccn1", "product": "Nc1cc(C(F)(F)F)cc[nH+]1", "proton_affinity_kcal_per_mol": 218.6}
{"substituent": "ethyl", "molecule": "CCc1cc(C(F)(F)F)ccn1", "product": "CCc1cc(C(F)(F)F)cc[nH+]1", "proton_affinity_kcal_per_mol": 218.9}
{"substituent": "cyclopropyl", "molecule": "FC(F)(F)c1ccnc(C2CC2)c1", "product": "FC(F)(F)c1cc[nH+]c(C2CC2)c1", "proton_affinity_kcal_per_mol": 219.5}
{"substituent": "hydroxymethyl", "molecule": "OCc1cc(C(F)(F)F)ccn1", "product": "OCc1cc(C(F)(F)F)cc[nH+]1", "proton_affinity_kcal_per_mol": 220.0}
{"substituent": "phenyl", "molecule": "FC(F)(F)c1ccnc(-c2ccccc2)c1", "product": "FC(F)(F)c1cc[nH+]c(-c2ccccc2)c1", "proton_affinity_kcal_per_mol": 220.9}
{"substituent": "tert-butyl", "molecule": "CC(C)(C)c1cc(C(F)(F)F)ccn1", "product": "CC(C)(C)c1cc(C(F)(F)F)cc[nH+]1", "proton_affinity_kcal_per_mol": 221.4}
{"substituent": "acetamido", "molecule": "CC(=O)Nc1cc(C(F)(F)F)ccn1", "product": "CC(=O)Nc1cc(C(F)(F)F)cc[nH+]1", "proton_affinity_kcal_per_mol": 222.1}
{"substituent": "dimethylamino", "molecule": "CN(C)c1cc(C(F)(F)F)ccn1", "product": "CN(C)c1cc(C(F)(F)F)cc[nH+]1", "proton_affinity_kcal_per_mol": 225.5}
{"substituent": "aminomethyl", "molecule": "NCc1cc(C(F)(F)F)ccn1", "product": "NCc1cc(C(F)(F)F)cc[nH+]1", "proton_affinity_kcal_per_mol": 226.0}